# Effects of one substituent, computed (isolated molecules, 298.15 K, ±0.02 eV)

## Bond dissociation enthalpy

| substituent | molecule | product | bond dissociation enthalpy (eV) |
| --- | --- | --- | --- |
| tert-butyl | CC(C)(C)c1ccc(N=[N+]=[N-])o1 | CC(C)(C)c1[c]cc(N=[N+]=[N-])o1 + [H] | 5.195 |
| ethyl | CCc1ccc(N=[N+]=[N-])o1 | CCc1[c]cc(N=[N+]=[N-])o1 + [H] | 5.202 |
| H | [N-]=[N+]=Nc1ccco1 (2-azidofuran) | [N-]=[N+]=Nc1c[c]co1 + [H] | 5.208 |
| cyclopropyl | [N-]=[N+]=Nc1ccc(C2CC2)o1 | [N-]=[N+]=Nc1c[c]c(C2CC2)o1 + [H] | 5.213 |
| acetyl | CC(=O)c1ccc(N=[N+]=[N-])o1 | CC(=O)c1[c]cc(N=[N+]=[N-])o1 + [H] | 5.232 |
| trifluoromethyl | [N-]=[N+]=Nc1ccc(C(F)(F)F)o1 | [N-]=[N+]=Nc1c[c]c(C(F)(F)F)o1 + [H] | 5.260 |
| nitro | [N-]=[N+]=Nc1ccc([N+](=O)[O-])o1 | [N-]=[N+]=Nc1c[c]c([N+](=O)[O-])o1 + [H] | 5.304 |

## Deprotonation enthalpy

| substituent | molecule | product | deprotonation enthalpy (eV) |
| --- | --- | --- | --- |
| 4-nitrophenyl | C=CC(O)OC(=O)Cc1ccc([N+](=O)[O-])cc1 | C=CC(O)OC(=O)[CH-]c1ccc([N+](=O)[O-])cc1 | 14.254 |
| formyl | C=CC(O)OC(=O)CC=O | C=CC(O)OC(=O)[CH-]C=O | 14.351 |
| cyanomethyl | C=CC(O)OC(=O)CCC#N | C=CC(O)OC(=O)[CH-]CC#N | 15.102 |
| acetamido | C=CC(O)OC(=O)CNC(C)=O | C=CC(O)OC(=O)[CH-]NC(C)=O | 15.170 |
| aminomethyl | C=CC(O)OC(=O)CCN | C=CC(O)OC(=O)[CH-]CN | 15.508 |
| H | C=CC(O)OC(C)=O | C=CC(O)OC([CH2-])=O | 15.696 |

## Proton affinity

| substituent | molecule | product | proton affinity (eV) |
| --- | --- | --- | --- |
| cyano | N#CCC(N)C#N | N#CCC(N)C#[NH+] | 7.948 |
| trifluoromethyl | N#CC(N)CC(F)(F)F | [NH+]#CC(N)CC(F)(F)F | 8.072 |
| 4-cyanophenyl | N#Cc1ccc(CC(N)C#N)cc1 | N#Cc1ccc(CC(N)C#[NH+])cc1 | 8.120 |
| chloro | N#CC(N)CCl | [NH+]#CC(N)CCl | 8.129 |
| chloromethyl | N#CC(N)CCCl | [NH+]#CC(N)CCCl | 8.182 |
| 4-pyridyl | N#CC(N)Cc1ccncc1 | [NH+]#CC(N)Cc1ccncc1 | 8.202 |
| H | CC(N)C#N | CC(N)C#[NH+] | 8.228 |
| methyl | CCC(N)C#N | CCC(N)C#[NH+] | 8.274 |
| 4-chlorophenyl | N#CC(N)Cc1ccc(Cl)cc1 | [NH+]#CC(N)Cc1ccc(Cl)cc1 | 8.280 |
| methylthio | CSCC(N)C#N | CSCC(N)C#[NH+] | 8.320 |
| allyl | C=CCCC(N)C#N | C=CCCC(N)C#[NH+] | 8.331 |
| isopropyl | CC(C)CC(N)C#N | CC(C)CC(N)C#[NH+] | 8.344 |
| 2-thienyl | N#CC(N)Cc1cccs1 | [NH+]#CC(N)Cc1cccs1 | 8.344 |
| carboxy | N#CC(N)CC(=O)O | [NH+]#CC(N)CC(=O)O | 8.370 |
| 4-methylphenyl | Cc1ccc(CC(N)C#N)cc1 | Cc1ccc(CC(N)C#[NH+])cc1 | 8.426 |
| dimethylphosphino | CP(C)CC(N)C#N | CP(C)CC(N)C#[NH+] | 8.427 |
| 4-methoxyphenyl | COc1ccc(CC(N)C#N)cc1 | COc1ccc(CC(N)C#[NH+])cc1 | 8.447 |
| aminomethyl | N#CC(N)CCN | [NH+]#CC(N)CCN | 8.448 |
| dimethylamino | CN(C)CC(N)C#N | CN(C)CC(N)C#[NH+] | 8.495 |
| methoxymethyl | COCCC(N)C#N | COCCC(N)C#[NH+] | 8.534 |